## Reaction enthalpies from bond strengths (calculated, isolated molecules, 298.15 K, bond dissociation enthalpies in kJ/mol, ±3 kJ/mol)

CC(=O)OCC(=O)Nc1cccc(C(=O)O)c1 + hydrogen, [H][H] → O=C(CO)Nc1cccc(C(=O)O)c1 + acetaldehyde, CC=O; broken O-C in CC(=O)OCC(=O)Nc1cccc(C(=O)O)c1 410.2, H-H in hydrogen, [H][H] 435.4; formed O-H in O=C(CO)Nc1cccc(C(=O)O)c1 439.3, C-H in acetaldehyde, CC=O 372.9; ΔH 845.6 - 812.2 = 33.4 kJ/mol